Reaction thermochemistry, calculated (isolated molecules, 298.15 K, machine-learned potential, ±0.03 eV)

reaction	ΔH (eV)
CC(C)CN(C)C(=O)CCO + water, O = CNCC(C)C + O=C(O)CCO	0.335
CC(C)CN(C)C(=O)CCO + methane, C = isobutane, CC(C)C + CN(C)C(=O)CCO	0.216
CC(C)CN(C)C(=O)CCO = CC(C)CN(C)C(=O)CC=O + hydrogen, [H][H]	0.918
CC(C)CN(C)C(=O)CCO + methane, C = propane, CCC + CCN(C)C(=O)CCO	0.221
CC(C)CN(C)C(=O)CN + chlorine, ClCl = CC(C)C(Cl)N(C)C(=O)CN + hydrogen chloride, Cl	-1.366
CC(C)CN(C)C(=O)CN + methane, C = CC(C)CN(C)C=O + ethylamine, CCN	0.285
CC(C)CN(C)C(=O)CN + chlorine, ClCl = CC(CCl)CN(C)C(=O)CN + hydrogen chloride, Cl	-1.249
CC(C)CN(C)C(=O)CN + water, O = CNCC(C)C + glycine, NCC(=O)O	0.281
CC(C)CN(C)C(=O)CO + methane, C = CC(=O)N(C)CC(C)C + methanol, CO	0.335
CC(C)CN(C)C(=O)CO + water, O = CNCC(C)C + O=C(O)CO	0.387
CC(C)CN(C)C(=O)CO + chlorine, ClCl = CC(CCl)CN(C)C(=O)CO + hydrogen chloride, Cl	-1.232
CC(C)CN(C)C(=O)CO = CC(C)CN(C)C(=O)C=O + hydrogen, [H][H]	1.066